## Enthalpies of homolysis, computed (isolated molecules, 298.15 K, some bonds left out, ±0.5 kcal/mol)

### CC(=O)c1ccc2ccc(S(C)(=O)=O)nc2c1

{"bond": "C-S", "radicals_formed": "CC(=O)c1ccc2ccc([S](=O)=O)nc2c1 + methyl radical ([CH3])", "enthalpy_of_homolysis_kcal_per_mol": 72.9}
{"bond": "C-S", "radicals_formed": "CC(=O)c1ccc2cc[c]nc2c1 + C[S](=O)=O", "enthalpy_of_homolysis_kcal_per_mol": 75.3}
{"bond": "C-C", "radicals_formed": "methyl radical ([CH3]) + CS(=O)(=O)c1ccc2ccc([C]=O)cc2n1", "enthalpy_of_homolysis_kcal_per_mol": 86.0}
{"bond": "C-H", "radicals_formed": "[CH2]C(=O)c1ccc2ccc(S(C)(=O)=O)nc2c1 + hydrogen atom ([H])", "enthalpy_of_homolysis_kcal_per_mol": 96.8}
{"bond": "C-C", "radicals_formed": "acetyl radical (C[C]=O) + CS(=O)(=O)c1ccc2cc[c]cc2n1", "enthalpy_of_homolysis_kcal_per_mol": 98.0}
{"bond": "C-H", "radicals_formed": "[CH2]S(=O)(=O)c1ccc2ccc(C(C)=O)cc2n1 + hydrogen atom ([H])", "enthalpy_of_homolysis_kcal_per_mol": 104.8}
{"bond": "C-H", "radicals_formed": "CC(=O)c1ccc2[c]cc(S(C)(=O)=O)nc2c1 + hydrogen atom ([H])", "enthalpy_of_homolysis_kcal_per_mol": 113.0}
{"bond": "C-H", "radicals_formed": "CC(=O)c1c[c]c2ccc(S(C)(=O)=O)nc2c1 + hydrogen atom ([H])", "enthalpy_of_homolysis_kcal_per_mol": 113.2}
{"bond": "C-H", "radicals_formed": "CC(=O)c1[c]cc2ccc(S(C)(=O)=O)nc2c1 + hydrogen atom ([H])", "enthalpy_of_homolysis_kcal_per_mol": 113.5}
{"bond": "C-H", "radicals_formed": "CC(=O)c1[c]c2nc(S(C)(=O)=O)ccc2cc1 + hydrogen atom ([H])", "enthalpy_of_homolysis_kcal_per_mol": 114.2}
{"bond": "C-H", "radicals_formed": "CC(=O)c1ccc2c[c]c(S(C)(=O)=O)nc2c1 + hydrogen atom ([H])", "enthalpy_of_homolysis_kcal_per_mol": 115.9}

### c1coc(-c2ccn[nH]2)c1

{"bond": "N-H", "radicals_formed": "C1=N[N]C(c2ccco2)=C1 + hydrogen atom ([H])", "enthalpy_of_homolysis_kcal_per_mol": 98.0}
{"bond": "C-H", "radicals_formed": "[c]1cc(-c2ccco2)[nH]n1 + hydrogen atom ([H])", "enthalpy_of_homolysis_kcal_per_mol": 117.6}
{"bond": "C-H", "radicals_formed": "[c]1coc(-c2ccn[nH]2)c1 + hydrogen atom ([H])", "enthalpy_of_homolysis_kcal_per_mol": 120.2}
{"bond": "C-H", "radicals_formed": "[c]1ccc(-c2ccn[nH]2)o1 + hydrogen atom ([H])", "enthalpy_of_homolysis_kcal_per_mol": 120.4}
{"bond": "C-H", "radicals_formed": "[c]1ccoc1-c1ccn[nH]1 + hydrogen atom ([H])", "enthalpy_of_homolysis_kcal_per_mol": 120.4}
{"bond": "C-H", "radicals_formed": "[c]1cn[nH]c1-c1ccco1 + hydrogen atom ([H])", "enthalpy_of_homolysis_kcal_per_mol": 120.8}
{"bond": "C-C", "radicals_formed": "[c]1ccco1 + [c]1ccn[nH]1", "enthalpy_of_homolysis_kcal_per_mol": 134.5}

### CS(=O)C(O)C=CCN

{"bond": "C-S", "radicals_formed": "C[S]=O + NCC=C[CH]O", "enthalpy_of_homolysis_kcal_per_mol": 36.3}
{"bond": "C-S", "radicals_formed": "methyl radical ([CH3]) + NCC=CC(O)[S]=O", "enthalpy_of_homolysis_kcal_per_mol": 59.6}
{"bond": "C-N", "radicals_formed": "[CH2]C=CC(O)S(C)=O + amino radical ([NH2])", "enthalpy_of_homolysis_kcal_per_mol": 73.1}
{"bond": "C-H", "radicals_formed": "CS(=O)C(O)C=C[CH]N + hydrogen atom ([H])", "enthalpy_of_homolysis_kcal_per_mol": 78.9}
{"bond": "C-H", "radicals_formed": "CS(=O)[C](O)C=CCN + hydrogen atom ([H])", "enthalpy_of_homolysis_kcal_per_mol": 83.6}
{"bond": "C-O", "radicals_formed": "CS(=O)[CH]C=CCN + hydroxyl radical ([OH])", "enthalpy_of_homolysis_kcal_per_mol": 86.8}
{"bond": "C-C", "radicals_formed": "[CH]=CC(O)S(C)=O + [CH2]N", "enthalpy_of_homolysis_kcal_per_mol": 97.6}
{"bond": "C-C", "radicals_formed": "CS(=O)[CH]O + [CH]=CCN", "enthalpy_of_homolysis_kcal_per_mol": 100.1}
{"bond": "N-H", "radicals_formed": "CS(=O)C(O)C=CC[NH] + hydrogen atom ([H])", "enthalpy_of_homolysis_kcal_per_mol": 103.7}
{"bond": "C-H", "radicals_formed": "[CH2]S(=O)C(O)C=CCN + hydrogen atom ([H])", "enthalpy_of_homolysis_kcal_per_mol": 104.5}
{"bond": "C-H", "radicals_formed": "CS(=O)C(O)C=[C]CN + hydrogen atom ([H])", "enthalpy_of_homolysis_kcal_per_mol": 111.5}
{"bond": "C-H", "radicals_formed": "CS(=O)C(O)[C]=CCN + hydrogen atom ([H])", "enthalpy_of_homolysis_kcal_per_mol": 113.4}

### O=CCC(=O)c1cccc(S)c1

{"bond": "C-C", "radicals_formed": "[CH2]C=O + O=[C]c1cccc(S)c1", "enthalpy_of_homolysis_kcal_per_mol": 75.8}
{"bond": "C-C", "radicals_formed": "formyl radical ([CH]=O) + [CH2]C(=O)c1cccc(S)c1", "enthalpy_of_homolysis_kcal_per_mol": 76.3}
{"bond": "S-H", "radicals_formed": "O=CCC(=O)c1cccc([S])c1 + hydrogen atom ([H])", "enthalpy_of_homolysis_kcal_per_mol": 81.6}
{"bond": "C-S", "radicals_formed": "O=CCC(=O)c1c[c]ccc1 + sulfanyl radical ([SH])", "enthalpy_of_homolysis_kcal_per_mol": 87.7}
{"bond": "C-H", "radicals_formed": "O=[C]CC(=O)c1cccc(S)c1 + hydrogen atom ([H])", "enthalpy_of_homolysis_kcal_per_mol": 89.8}
{"bond": "C-H", "radicals_formed": "O=C[CH]C(=O)c1cccc(S)c1 + hydrogen atom ([H])", "enthalpy_of_homolysis_kcal_per_mol": 90.4}
{"bond": "C-C", "radicals_formed": "O=[C]CC=O + Sc1c[c]ccc1", "enthalpy_of_homolysis_kcal_per_mol": 98.6}
{"bond": "C-H", "radicals_formed": "O=CCC(=O)c1[c]c(S)ccc1 + hydrogen atom ([H])", "enthalpy_of_homolysis_kcal_per_mol": 112.6}
{"bond": "C-H", "radicals_formed": "O=CCC(=O)c1c[c]cc(S)c1 + hydrogen atom ([H])", "enthalpy_of_homolysis_kcal_per_mol": 112.9}
{"bond": "C-H", "radicals_formed": "O=CCC(=O)c1[c]ccc(S)c1 + hydrogen atom ([H])", "enthalpy_of_homolysis_kcal_per_mol": 113.0}
{"bond": "C-H", "radicals_formed": "O=CCC(=O)c1cc[c]c(S)c1 + hydrogen atom ([H])", "enthalpy_of_homolysis_kcal_per_mol": 113.5}

### O=S(=O)(CO)NCC(F)(F)F

{"bond": "C-S", "radicals_formed": "O=[S](=O)NCC(F)(F)F + [CH2]O", "enthalpy_of_homolysis_kcal_per_mol": 71.5}
{"bond": "N-S", "radicals_formed": "O=[S](=O)CO + [NH]CC(F)(F)F", "enthalpy_of_homolysis_kcal_per_mol": 74.2}
{"bond": "C-N", "radicals_formed": "[NH]S(=O)(=O)CO + [CH2]C(F)(F)F", "enthalpy_of_homolysis_kcal_per_mol": 90.4}
{"bond": "C-C", "radicals_formed": "[CH2]NS(=O)(=O)CO + F[C](F)F", "enthalpy_of_homolysis_kcal_per_mol": 93.5}
{"bond": "C-H", "radicals_formed": "O=S(=O)([CH]O)NCC(F)(F)F + hydrogen atom ([H])", "enthalpy_of_homolysis_kcal_per_mol": 94.0}
{"bond": "C-O", "radicals_formed": "[CH2]S(=O)(=O)NCC(F)(F)F + hydroxyl radical ([OH])", "enthalpy_of_homolysis_kcal_per_mol": 95.7}
{"bond": "C-H", "radicals_formed": "O=S(=O)(CO)N[CH]C(F)(F)F + hydrogen atom ([H])", "enthalpy_of_homolysis_kcal_per_mol": 96.5}
{"bond": "N-H", "radicals_formed": "O=S(=O)(CO)[N]CC(F)(F)F + hydrogen atom ([H])", "enthalpy_of_homolysis_kcal_per_mol": 103.5}
{"bond": "O-H", "radicals_formed": "[O]CS(=O)(=O)NCC(F)(F)F + hydrogen atom ([H])", "enthalpy_of_homolysis_kcal_per_mol": 109.5}
{"bond": "C-F", "radicals_formed": "O=S(=O)(CO)NC[C](F)F + fluorine atom ([F])", "enthalpy_of_homolysis_kcal_per_mol": 127.9}

### [N-]=[N+]=CC1CC([N+](=O)[O-])CO1

{"bond": "C-N", "radicals_formed": "[N-]=[N+]=CC1C[CH]CO1 + O=[N+][O-]", "enthalpy_of_homolysis_kcal_per_mol": 59.9}
{"bond": "C-H", "radicals_formed": "[N-]=[N+]=C[C]1CC([N+](=O)[O-])CO1 + hydrogen atom ([H])", "enthalpy_of_homolysis_kcal_per_mol": 70.4}
{"bond": "C-C", "radicals_formed": "[CH]=[N+]=[N-] + O=[N+]([O-])C1C[CH]OC1", "enthalpy_of_homolysis_kcal_per_mol": 83.4}
{"bond": "C-H", "radicals_formed": "[N-]=[N+]=CC1CC([N+](=O)[O-])[CH]O1 + hydrogen atom ([H])", "enthalpy_of_homolysis_kcal_per_mol": 91.9}
{"bond": "C-H", "radicals_formed": "[N-]=[N+]=CC1C[C]([N+](=O)[O-])CO1 + hydrogen atom ([H])", "enthalpy_of_homolysis_kcal_per_mol": 94.9}
{"bond": "C-H", "radicals_formed": "[N-]=[N+]=[C]C1CC([N+](=O)[O-])CO1 + hydrogen atom ([H])", "enthalpy_of_homolysis_kcal_per_mol": 97.5}
{"bond": "C-H", "radicals_formed": "[N-]=[N+]=CC1[CH]C([N+](=O)[O-])CO1 + hydrogen atom ([H])", "enthalpy_of_homolysis_kcal_per_mol": 99.1}

### C#CCOC(=O)c1cccc(CC)c1

{"bond": "C-O", "radicals_formed": "C#C[CH2] + CCc1cccc(C([O])=O)c1", "enthalpy_of_homolysis_kcal_per_mol": 74.4}
{"bond": "C-C", "radicals_formed": "C#CCOC(=O)c1cccc([CH2])c1 + methyl radical ([CH3])", "enthalpy_of_homolysis_kcal_per_mol": 78.0}
{"bond": "C-H", "radicals_formed": "C#C[CH]OC(=O)c1cccc(CC)c1 + hydrogen atom ([H])", "enthalpy_of_homolysis_kcal_per_mol": 87.2}
{"bond": "C-H", "radicals_formed": "C#CCOC(=O)c1cccc([CH]C)c1 + hydrogen atom ([H])", "enthalpy_of_homolysis_kcal_per_mol": 87.7}
{"bond": "C-O", "radicals_formed": "C#CC[O] + CCc1cccc([C]=O)c1", "enthalpy_of_homolysis_kcal_per_mol": 100.4}
{"bond": "C-H", "radicals_formed": "C#CCOC(=O)c1cccc(C[CH2])c1 + hydrogen atom ([H])", "enthalpy_of_homolysis_kcal_per_mol": 101.9}
{"bond": "C-C", "radicals_formed": "C#CCOC(=O)c1c[c]ccc1 + ethyl radical ([CH2]C)", "enthalpy_of_homolysis_kcal_per_mol": 102.7}
{"bond": "C-C", "radicals_formed": "C#CCO[C]=O + CCc1c[c]ccc1", "enthalpy_of_homolysis_kcal_per_mol": 108.4}
{"bond": "C-H", "radicals_formed": "C#CCOC(=O)c1cc[c]c(CC)c1 + hydrogen atom ([H])", "enthalpy_of_homolysis_kcal_per_mol": 112.7}
{"bond": "C-H", "radicals_formed": "C#CCOC(=O)c1c[c]cc(CC)c1 + hydrogen atom ([H])", "enthalpy_of_homolysis_kcal_per_mol": 112.8}
{"bond": "C-H", "radicals_formed": "C#CCOC(=O)c1[c]c(CC)ccc1 + hydrogen atom ([H])", "enthalpy_of_homolysis_kcal_per_mol": 113.7}
{"bond": "C-H", "radicals_formed": "C#CCOC(=O)c1[c]ccc(CC)c1 + hydrogen atom ([H])", "enthalpy_of_homolysis_kcal_per_mol": 114.2}
{"bond": "C-C", "radicals_formed": "[C]#C + [CH2]OC(=O)c1cccc(CC)c1", "enthalpy_of_homolysis_kcal_per_mol": 120.9}
{"bond": "C-H", "radicals_formed": "[C]#CCOC(=O)c1cccc(CC)c1 + hydrogen atom ([H])", "enthalpy_of_homolysis_kcal_per_mol": 133.7}